# Computed electron affinities of radicals (isolated molecules, 298.15 K, from a machine-learned potential, ±0.019 eV)

radical: anion | electron affinity (eV)
CC[C](C)C#N: CC[C-](C)C#N | 1.157
CC[C](C)C(C)=O: CC[C-](C)C(C)=O | 1.416
CC[C](C)C(=O)O: CC[C-](C)C(=O)O | 1.475
[CH2]C(=O)C(C)CC: [CH2-]C(=O)C(C)CC | 1.914
[CH2]C(=O)OC(C)(C)CSC: [CH2-]C(=O)OC(C)(C)CSC | 2.014
[CH2]S(=O)(=O)C(C)(C)CSC: [CH2-]S(=O)(=O)C(C)(C)CSC | 2.439
[C]#CC(C)CC: [C-]#CC(C)CC | 2.908
CCC(C)C([O])=O: CCC(C)C(=O)[O-] | 3.381